Computed positions (Å), relaxed molecules. Atoms in no particular order

atom x y z
N1 2.322 -0.997 2.202
H2 0.977 0.680 -0.621
H3 -1.932 1.203 0.094
H4 -0.443 0.499 2.090
H5 -1.151 0.616 -2.153
H6 -1.158 -1.289 0.380
O7 -0.535 -1.294 -1.641
O8 -1.182 1.517 -1.816
C9 -0.358 -0.933 -0.264
C10 -0.998 1.466 -0.421
H11 0.775 1.688 1.648
C12 1.490 -0.254 1.899
C13 0.514 -1.922 -0.887
C14 0.439 0.667 1.467
C15 0.092 0.481 -0.013
H16 1.516 -1.629 -1.169
H17 0.357 -2.974 -0.691
H18 -0.724 2.475 -0.107

Bonds of each atom but hydrogen, with their lengths:
N1: C12 1.156
O7: C9 1.434, C13 1.436
O8: H5 0.962, C10 1.408
C9: H6 1.087, O7 1.434, C13 1.458, C15 1.505
C10: H3 1.099, O8 1.408, C15 1.525, H18 1.092
C12: N1 1.156, C14 1.463
C13: O7 1.436, C9 1.458, H16 1.081, H17 1.082
C14: H4 1.093, H11 1.090, C12 1.463, C15 1.531
C15: H2 1.092, C9 1.505, C10 1.525, C14 1.531

Triple bond: N1#C12

SMILES: N#CC[C@H](CO)[C@@H]1CO1

Atoms in the order of the SMILES: N1, C12, C14, C15, C10, O8, C9, C13, O7

---

atom x y z
H1 -1.809 -0.651 1.723
H2 3.176 -0.697 0.621
C3 -0.431 0.506 -1.044
H4 -0.470 -1.406 -0.140
O5 -2.452 0.484 0.142
C6 -1.942 0.735 -1.082
O7 -2.596 1.069 -2.020
C8 -0.269 -0.379 0.182
Cl9 0.346 2.099 -0.813
H10 -0.069 0.100 -1.981
H11 2.139 -1.730 -0.393
H12 -1.114 0.981 1.645
C13 -1.411 0.112 1.063
C14 2.274 -0.729 0.016
O15 1.175 -0.096 2.039
C16 1.088 -0.361 0.862
H17 2.366 -0.037 -0.820

Bonds of each atom but hydrogen, with their lengths:
C3: C6 1.529, C8 1.521, Cl9 1.787, H10 1.083
O5: C6 1.350, C13 1.439
C6: C3 1.529, O5 1.350, O7 1.191
O7: C6 1.191
C8: C3 1.521, H4 1.095, C13 1.524, C16 1.518
Cl9: C3 1.787
C13: H1 1.085, O5 1.439, C8 1.524, H12 1.087
C14: H2 1.087, H11 1.090, C16 1.503, H17 1.089
O15: C16 1.210
C16: C8 1.518, C14 1.503, O15 1.210

Double bonds: C6=O7, O15=C16

SMILES: CC(=O)[C@H]1COC(=O)[C@H]1Cl

Atoms in the order of the SMILES: C14, C16, O15, C8, C13, O5, C6, O7, C3, Cl9